Heats of reaction, calculated (isolated molecules, 298.15 K, from a machine-learned potential, ±0.8 kcal/mol)

reaction: type | ΔH (kcal/mol)
CC(=O)OC(N)C(=O)NCC=O + hydrogen peroxide (OO) -> CC(=O)OC(N)C(=O)NCC(=O)O + water (O): oxidation of the C(=O)-H group with hydrogen peroxide | -88.4